# Geometry, calculated (isolated molecules, Å, at the energy minimum)

## C#C[C@](N)(C#N)COC, C6H8N2O

17
C#C[C@](N)(C#N)COC
H -1.00 -1.14 0.11
H 1.07 2.45 0.55
H 1.45 1.38 -0.64
H 0.98 -1.89 -2.79
H -0.32 -2.51 -1.76
C 0.62 -1.96 -1.77
H 0.68 -1.10 0.71
O 0.44 -0.65 -1.29
C -0.03 -0.63 0.03
C -1.20 1.48 -0.43
H 1.35 -2.50 -1.16
C -1.02 0.92 2.97
C -0.64 0.90 1.83
H -1.36 0.96 3.98
N 1.13 1.47 0.32
C -0.18 0.84 0.44
N -1.97 2.00 -1.12

Rotational constants (GHz): 2.246, 1.184, 0.980

## C#C[C@](N)(C#N)COC(C)=O, C7H8N2O2

19
C#C[C@](N)(C#N)COC(C)=O
C -0.46 2.63 -0.24
C -0.70 0.25 0.18
C 0.21 -3.30 0.38
H 1.91 0.53 0.57
H 1.04 -3.21 1.09
C 0.67 1.08 -1.68
O -1.81 -2.04 0.75
H -0.39 -4.17 0.62
H -1.02 0.46 1.20
C -0.65 -2.08 0.46
C -1.06 3.67 -0.21
N 1.39 1.40 0.64
O 0.06 -0.96 0.14
H 0.64 -3.38 -0.62
N 1.04 0.84 -2.75
H 2.01 2.15 0.39
C 0.26 1.35 -0.27
H -1.58 4.60 -0.18
H -1.56 0.18 -0.48

Rotational constants (GHz): 1.875, 0.664, 0.585